## Enthalpies of isomers, calculated (gas phase, 298.15 K)

### C15H29N3O2S (±1.3 kJ/mol)

isomer: ΔH relative to the lowest isomer listed (kJ/mol)
- CCO[C@]1(NC)CCO[C@H]1CN[C@@]12CCC[C@H]1CNCS2: 9.4
- CCO[C@]1(NC)CCO[C@H]1CN[C@]12CCC[C@H]1CNCS2: 6.4
- CCO[C@]1(NC)CCO[C@H]1CN[C@@]12CCC[C@@H]1CNCS2: 2.4
- CCO[C@]1(NC)CCO[C@@H]1CN[C@]12CCC[C@H]1CNCS2: 0.0

### C12H15N (±2 kJ/mol)

- N#CC/C=C/C=C/C=C/C1CCC1: 145.8
- CN(C)C=C=CCc1ccccc1: 120.0
- Cc1ccc(C=C=CCCN)cc1: 59.0
- CC(C)(C)C=C=Cc1ccncc1: 53.5
- NC/C=C/C=C/Cc1ccccc1: 21.9
- Cc1ccc(/C=C/C=C/CN)cc1: 0.0

### C10H14O (±0.9 kJ/mol)

- C=CC/C=C\[C@H](C=O)C1CC1: 3.3
- C=CC/C=C/[C@H](C=O)C1CC1: 0.0